Bond strengths (computed, gas phase, 298.15 K, from a machine-learned potential, ±0.5 kcal/mol):

OCc1ccc(S)nc1

bond: radicals formed | bond dissociation enthalpy (kcal/mol)
C-O: [OH] + [CH2]c1ccc(S)nc1 | 80.9
C-H: O[CH]c1ccc(S)nc1 + [H] | 82.9
C-S: OCc1cc[c]nc1 + [SH] | 85.1
S-H: OCc1ccc([S])nc1 + [H] | 86.1
C-C: [CH2]O + Sc1cc[c]cn1 | 100.6
O-H: [O]Cc1ccc(S)nc1 + [H] | 105.6
C-H: OCc1[c]nc(S)cc1 + [H] | 107.8
C-H: OCc1[c]cc(S)nc1 + [H] | 112.9
C-H: OCc1c[c]c(S)nc1 + [H] | 113.4

CCc1ccccc1N

C-C: [CH3] + [CH2]c1ccccc1N | 76.7
C-H: C[CH]c1ccccc1N + [H] | 87.2
N-H: CCc1ccccc1[NH] + [H] | 89.5
C-H: [CH2]Cc1ccccc1N + [H] | 100.5
C-C: [CH2]C + Nc1[c]cccc1 | 102.5
C-N: CCc1[c]cccc1 + [NH2] | 103.7
C-H: CCc1[c]cccc1N + [H] | 112.0
C-H: CCc1cc[c]cc1N + [H] | 112.6
C-H: CCc1ccc[c]c1N + [H] | 112.9
C-H: CCc1c[c]ccc1N + [H] | 113.4

C[N+]([O-])=CC(C)(C)C

C-C: C[C](C)C=[N+](C)[O-] + [CH3] | 64.8
C-H: [CH2][N+]([O-])=CC(C)(C)C + [H] | 95.6
C-H: [CH2]C(C)(C)C=[N+](C)[O-] + [H] | 102.3
C-C: [CH]=[N+](C)[O-] + C[C](C)C | 103.4
C-H: C[N+]([O-])=[C]C(C)(C)C + [H] | 111.3

Cc1ccccc1CN

C-N: [CH2]c1ccccc1C + [NH2] | 72.7
C-H: Cc1ccccc1[CH]N + [H] | 83.3
C-H: [CH2]c1ccccc1CN + [H] | 89.7
C-C: Cc1[c]cccc1 + [CH2]N | 94.8
N-H: Cc1ccccc1C[NH] + [H] | 100.3
C-C: [CH3] + NCc1[c]cccc1 | 102.8
C-H: Cc1ccc[c]c1CN + [H] | 112.2
C-H: Cc1[c]cccc1CN + [H] | 112.4
C-H: Cc1c[c]ccc1CN + [H] | 112.6
C-H: Cc1cc[c]cc1CN + [H] | 112.8

NCc1cscc1N

C-N: [NH2] + [CH2]c1cscc1N | 75.9
C-H: N[CH]c1cscc1N + [H] | 87.9
N-H: [NH]c1cscc1CN + [H] | 88.9
N-H: [NH]Cc1cscc1N + [H] | 101.3
C-C: [CH2]N + Nc1[c]csc1 | 101.4
C-N: NCc1[c]csc1 + [NH2] | 107.1
C-H: NCc1[c]scc1N + [H] | 117.5
C-H: NCc1cs[c]c1N + [H] | 118.3

CC(=O)NC(C)CS

C-S: [CH2]C(C)NC(C)=O + [SH] | 76.1
C-C: C[CH]NC(C)=O + [CH2]S | 78.3
C-C: CC(=O)N[CH]CS + [CH3] | 83.1
S-H: CC(=O)NC(C)C[S] + [H] | 86.5
C-C: [CH3] + CC(CS)N[C]=O | 88.4
C-H: C[C](CS)NC(C)=O + [H] | 92.4
C-H: CC(=O)NC(C)[CH]S + [H] | 93.4
C-N: CC([NH])=O + C[CH]CS | 95.4
C-N: C[C]=O + CC([NH])CS | 96.8
C-H: [CH2]C(=O)NC(C)CS + [H] | 98.4
C-H: [CH2]C(CS)NC(C)=O + [H] | 102.1
N-H: CC(=O)[N]C(C)CS + [H] | 107.6

C=CCNCS

C-N: [CH2]C=C + [NH]CS | 69.4
C-S: [CH2]NCC=C + [SH] | 69.5
C-H: C=C[CH]NCS + [H] | 78.5
C-N: C=CC[NH] + [CH2]S | 79.2
S-H: C=CCNC[S] + [H] | 87.1
C-H: C=CCN[CH]S + [H] | 90.4
C-C: [CH]=C + [CH2]NCS | 93.3
N-H: C=CC[N]CS + [H] | 96.6
C-H: C=[C]CNCS + [H] | 109.2
C-H: [CH]=CCNCS + [H] | 111.1